Calculated positions (Å) and forces (eV/Å, ±0.009), a distorted molecule. Atoms in the order of the SMILES, hydrogens last

C=C(C)N(C(=O)O)c1ccc(Cl)cc1

Energy above the relaxed shape: 1.875 eV

atom x y z Fx Fy Fz
C1 -1.410 1.425 1.070 -1.969 1.280 -0.978
C2 -1.494 1.030 -0.248 -1.485 1.045 4.375
C3 -2.807 1.127 -0.973 1.864 1.996 1.067
N4 -0.469 0.294 -0.758 0.650 0.307 -3.610
C5 -0.265 0.393 -2.128 1.903 -0.825 -0.756
O6 -0.765 1.080 -2.960 -1.800 1.319 -0.104
O7 0.742 -0.412 -2.508 1.468 -0.983 -2.766
C8 0.520 -0.303 -0.010 2.470 -2.964 4.230
C9 1.847 0.215 0.300 -4.022 0.176 -2.107
C10 2.733 -0.370 1.120 -6.099 -5.151 0.877
C11 2.322 -1.575 1.801 -0.276 1.398 -1.456
Cl12 3.432 -2.428 2.772 0.250 -0.110 0.340
C13 1.039 -2.088 1.578 2.097 -1.094 1.362
C14 0.194 -1.517 0.717 -3.065 2.384 -2.869
H15 -2.281 1.995 1.548 1.264 -1.088 -0.932
H16 -0.529 1.410 1.669 0.540 -0.339 0.066
H17 -2.715 1.870 -1.727 -0.207 0.478 -0.779
H18 -3.532 1.426 -0.258 -0.719 0.112 0.460
H19 -3.013 0.223 -1.392 -0.880 -2.483 -1.280
H20 0.909 -0.329 -3.555 -1.014 0.099 3.714
H21 2.016 1.114 -0.211 0.867 1.250 -0.484
H22 3.597 -0.033 1.297 6.531 2.722 1.177
H23 0.743 -3.012 2.034 0.074 -0.217 0.361
H24 -0.847 -1.965 0.581 1.558 0.687 0.091